## Conformers of CO/C=C/[C@H](O)F, computed (isolated molecules, atoms numbered as in the SMILES, hydrogens last, ±0.4 kJ/mol)

conformer,shape,relative energy (kJ/mol)
1,C1-O2-C3-C4 0°; C3-C4-C5-O6 123°; C4-C5-O6-H14 -45°,0.0
2,C1-O2-C3-C4 0°; C3-C4-C5-O6 -21°; C4-C5-O6-H14 -51°,0.9
3,C1-O2-C3-C4 -1°; C3-C4-C5-O6 -7°; C4-C5-O6-H14 174°,2.1
4,C1-O2-C3-C4 1°; C3-C4-C5-O6 -117°; C4-C5-O6-H14 -45°,2.5
5,C1-O2-C3-C4 -179°; C3-C4-C5-O6 123°; C4-C5-O6-H14 -43°,8.2